# Bond lengths and angles, calculated (gas phase, atoms numbered as in the SMILES, hydrogens last)

## NN[C@]1(N)CCCC[C@H]1O[C@H](Cl)c1nnc(F)s1

{"bond": "N1-N2", "length_angstrom": 1.431}
{"bond": "N2-C3", "length_angstrom": 1.459}
{"bond": "C3-N4", "length_angstrom": 1.460}
{"bond": "C3-C5", "length_angstrom": 1.525}
{"bond": "C5-C6", "length_angstrom": 1.525}
{"bond": "C6-C7", "length_angstrom": 1.524}
{"bond": "C7-C8", "length_angstrom": 1.525}
{"bond": "C8-C9", "length_angstrom": 1.519}
{"bond": "C9-O10", "length_angstrom": 1.447}
{"bond": "O10-C11", "length_angstrom": 1.367}
{"bond": "C11-Cl12", "length_angstrom": 1.827}
{"bond": "C11-C13", "length_angstrom": 1.488}
{"bond": "C13:N14", "length_angstrom": 1.296}
{"bond": "N14:N15", "length_angstrom": 1.374}
{"bond": "N15:C16", "length_angstrom": 1.284}
{"bond": "C16-F17", "length_angstrom": 1.311}
{"bond": "C16:S18", "length_angstrom": 1.723}
{"bond": "C9-C3", "length_angstrom": 1.537}
{"bond": "S18:C13", "length_angstrom": 1.728}
{"bond": "N1-H19", "length_angstrom": 1.009}
{"bond": "N1-H20", "length_angstrom": 1.014}
{"bond": "N2-H21", "length_angstrom": 1.015}
{"bond": "N4-H22", "length_angstrom": 1.012}
{"bond": "N4-H23", "length_angstrom": 1.014}
{"bond": "C5-H24", "length_angstrom": 1.093}
{"bond": "C5-H25", "length_angstrom": 1.092}
{"bond": "C6-H26", "length_angstrom": 1.091}
{"bond": "C6-H27", "length_angstrom": 1.091}
{"bond": "C7-H28", "length_angstrom": 1.093}
{"bond": "C7-H29", "length_angstrom": 1.090}
{"bond": "C8-H30", "length_angstrom": 1.093}
{"bond": "C8-H31", "length_angstrom": 1.091}
{"bond": "C9-H32", "length_angstrom": 1.091}
{"bond": "C11-H33", "length_angstrom": 1.089}

{"angle": "N1-N2-C3", "value_degrees": 110.2}
{"angle": "N2-C3-N4", "value_degrees": 110.0}
{"angle": "N2-C3-C5", "value_degrees": 108.0}
{"angle": "N2-C3-C9", "value_degrees": 107.0}
{"angle": "N4-C3-C5", "value_degrees": 108.8}
{"angle": "N4-C3-C9", "value_degrees": 112.7}
{"angle": "C5-C3-C9", "value_degrees": 110.3}
{"angle": "C3-C5-C6", "value_degrees": 112.8}
{"angle": "C5-C6-C7", "value_degrees": 110.8}
{"angle": "C6-C7-C8", "value_degrees": 110.7}
{"angle": "C7-C8-C9", "value_degrees": 111.5}
{"angle": "C8-C9-O10", "value_degrees": 109.2}
{"angle": "C8-C9-C3", "value_degrees": 113.3}
{"angle": "O10-C9-C3", "value_degrees": 106.4}

## NN[C@]1(N)CCCC[C@@H]1O[C@H](Cl)c1nnc(F)s1

{"bond": "N1-N2", "length_angstrom": 1.437}
{"bond": "N2-C3", "length_angstrom": 1.468}
{"bond": "C3-N4", "length_angstrom": 1.449}
{"bond": "C3-C5", "length_angstrom": 1.526}
{"bond": "C5-C6", "length_angstrom": 1.524}
{"bond": "C6-C7", "length_angstrom": 1.524}
{"bond": "C7-C8", "length_angstrom": 1.523}
{"bond": "C8-C9", "length_angstrom": 1.519}
{"bond": "C9-O10", "length_angstrom": 1.447}
{"bond": "O10-C11", "length_angstrom": 1.364}
{"bond": "C11-Cl12", "length_angstrom": 1.816}
{"bond": "C11-C13", "length_angstrom": 1.498}
{"bond": "C13:N14", "length_angstrom": 1.298}
{"bond": "N14:N15", "length_angstrom": 1.373}
{"bond": "N15:C16", "length_angstrom": 1.286}
{"bond": "C16-F17", "length_angstrom": 1.311}
{"bond": "C16:S18", "length_angstrom": 1.723}
{"bond": "C9-C3", "length_angstrom": 1.540}
{"bond": "S18:C13", "length_angstrom": 1.723}
{"bond": "N1-H19", "length_angstrom": 1.010}
{"bond": "N1-H20", "length_angstrom": 1.016}
{"bond": "N2-H21", "length_angstrom": 1.013}
{"bond": "N4-H22", "length_angstrom": 1.015}
{"bond": "N4-H23", "length_angstrom": 1.013}
{"bond": "C5-H24", "length_angstrom": 1.094}
{"bond": "C5-H25", "length_angstrom": 1.091}
{"bond": "C6-H26", "length_angstrom": 1.091}
{"bond": "C6-H27", "length_angstrom": 1.091}
{"bond": "C7-H28", "length_angstrom": 1.090}
{"bond": "C7-H29", "length_angstrom": 1.093}
{"bond": "C8-H30", "length_angstrom": 1.090}
{"bond": "C8-H31", "length_angstrom": 1.090}
{"bond": "C9-H32", "length_angstrom": 1.092}
{"bond": "C11-H33", "length_angstrom": 1.089}

{"angle": "N1-N2-C3", "value_degrees": 111.2}
{"angle": "N2-C3-N4", "value_degrees": 110.9}
{"angle": "N2-C3-C5", "value_degrees": 106.4}
{"angle": "N2-C3-C9", "value_degrees": 112.9}
{"angle": "N4-C3-C5", "value_degrees": 110.4}
{"angle": "N4-C3-C9", "value_degrees": 105.7}
{"angle": "C5-C3-C9", "value_degrees": 110.5}
{"angle": "C3-C5-C6", "value_degrees": 112.9}
{"angle": "C5-C6-C7", "value_degrees": 110.8}
{"angle": "C6-C7-C8", "value_degrees": 110.4}
{"angle": "C7-C8-C9", "value_degrees": 111.5}
{"angle": "C8-C9-O10", "value_degrees": 110.4}
{"angle": "C8-C9-C3", "value_degrees": 113.1}
{"angle": "O10-C9-C3", "value_degrees": 106.3}